## Computed conformers (isolated molecules, atoms numbered as in the SMILES, hydrogens last, from a machine-learned potential, ±0.1 kcal/mol)

### FC(F)/C=C/C=N\C(F)F

conformer: shape | energy above the lowest (kcal/mol)
- 1: F1-C2-C4-C5 -121°; C4-C5-C6-N7 -178°; C6-N7-C8-F9 -58° | 0.00
- 2: F1-C2-C4-C5 8°; C4-C5-C6-N7 -179°; C6-N7-C8-F9 -60° | 0.68
- 3: F1-C2-C4-C5 -122°; C4-C5-C6-N7 42°; C6-N7-C8-F9 -91° | 2.52
- 4: F1-C2-C4-C5 -123°; C4-C5-C6-N7 -72°; C6-N7-C8-F9 -56° | 4.91
- 5: F1-C2-C4-C5 -124°; C4-C5-C6-N7 -46°; C6-N7-C8-F9 -39° | 5.52

### FC(F)/C=C\C=N/C(F)F

- 1: F1-C2-C4-C5 -125°; C4-C5-C6-N7 -179°; C6-N7-C8-F9 -60° | 0.00
- 2: F1-C2-C4-C5 -59°; C4-C5-C6-N7 -177°; C6-N7-C8-F9 -63° | 1.17
- 3: F1-C2-C4-C5 19°; C4-C5-C6-N7 -172°; C6-N7-C8-F9 -68° | 1.60
- 4: F1-C2-C4-C5 -137°; C4-C5-C6-N7 -80°; C6-N7-C8-F9 -54° | 2.59

### FC(F)/C=C\C=N\C(F)F

- 1: F1-C2-C4-C5 145°; C4-C5-C6-N7 -179°; C6-N7-C8-F9 12° | 0.00
- 2: F1-C2-C4-C5 63°; C4-C5-C6-N7 179°; C6-N7-C8-F9 -129° | 0.51
- 3: F1-C2-C4-C5 -142°; C4-C5-C6-N7 -19°; C6-N7-C8-F9 -127° | 0.63
- 4: F1-C2-C4-C5 -122°; C4-C5-C6-N7 179°; C6-N7-C8-F9 -57° | 1.27

### C=CC[C@](O)(C[C@H]1CO1)OC

- 1: C1-C2-C3-C4 -123°; C2-C3-C4-O5 -173°; C3-C4-O5-H17 -160°; C3-C4-C6-C7 -175°; C4-C6-C7-C8 -132°; hydrogen bond O5-H···O9 1.98 Å | 0.00
- 2: C1-C2-C3-C4 106°; C2-C3-C4-O5 -59°; C3-C4-O5-H17 43°; C3-C4-C6-C7 57°; C4-C6-C7-C8 -153° | 1.06
- 3: C1-C2-C3-C4 -135°; C2-C3-C4-O5 -44°; C3-C4-O5-H17 -160°; C3-C4-C6-C7 -174°; C4-C6-C7-C8 -131°; hydrogen bond O5-H···O9 1.98 Å | 2.26
- 4: C1-C2-C3-C4 -113°; C2-C3-C4-O5 -175°; C3-C4-O5-H17 52°; C3-C4-C6-C7 63°; C4-C6-C7-C8 -152° | 2.30
- 5: C1-C2-C3-C4 127°; C2-C3-C4-O5 62°; C3-C4-O5-H17 59°; C3-C4-C6-C7 -62°; C4-C6-C7-C8 -156° | 3.07